Conformers, calculated (gas phase, atoms numbered as in the SMILES, hydrogens last, machine-learned potential, ±0.1 kcal/mol):

CS(=O)(=O)[C@H]1C[C@@H]1/C=C/B(O)O

| conformer | shape | ΔE (kcal/mol) |
| --- | --- | --- |
| 1 | C1-S2-C5-C6 82°; C6-C7-C8-C9 148°; C8-C9-B10-O11 -178°; C9-B10-O11-H22 0°; C9-B10-O12-H23 -180° | 0.00 |
| 2 | C1-S2-C5-C6 81°; C6-C7-C8-C9 -27°; C8-C9-B10-O11 4°; C9-B10-O11-H22 2°; C9-B10-O12-H23 -180° | 1.84 |
| 3 | C1-S2-C5-C6 80°; C6-C7-C8-C9 147°; C8-C9-B10-O11 0°; C9-B10-O11-H22 -180°; C9-B10-O12-H23 180° | 2.66 |
| 4 | C1-S2-C5-C6 80°; C6-C7-C8-C9 -37°; C8-C9-B10-O11 -18°; C9-B10-O11-H22 -4°; C9-B10-O12-H23 -3° | 4.66 |

FC(F)(F)c1ccnc(C2CC2)n1

| conformer | shape | ΔE (kcal/mol) |
| --- | --- | --- |
| 1 | F1-C2-C5-C6 -3°; N8-C9-C10-C11 145° | 0.00 |
| 2 | F1-C2-C5-C6 -120°; N8-C9-C10-C11 34° | 0.15 |

NCCOC(=O)C(O)O

| conformer | shape | ΔE (kcal/mol) |
| --- | --- | --- |
| 1 | H10-N1-C2-C3 65°; N1-C2-C3-O4 55°; C2-C3-O4-C5 -88°; C3-O4-C5-O6 -23°; O4-C5-C7-O8 165°; hydrogen bond O8-H···O6 2.20 Å; hydrogen bond O9-H···N1 2.08 Å | 0.00 |
| 2 | H10-N1-C2-C3 -179°; N1-C2-C3-O4 -61°; C2-C3-O4-C5 -84°; C3-O4-C5-O6 -6°; O4-C5-C7-O8 -76°; hydrogen bond O9-H···O6 2.08 Å | 0.96 |
| 3 | H10-N1-C2-C3 -175°; N1-C2-C3-O4 -64°; C2-C3-O4-C5 -178°; C3-O4-C5-O6 -1°; O4-C5-C7-O8 -78°; hydrogen bond O9-H···O6 2.09 Å | 1.06 |
| 4 | H10-N1-C2-C3 -62°; N1-C2-C3-O4 -62°; C2-C3-O4-C5 170°; C3-O4-C5-O6 2°; O4-C5-C7-O8 74°; hydrogen bond O9-H···O6 2.07 Å | 1.18 |